# Acidities, computed (isolated molecules, 298.15 K, from a machine-learned potential, ±0.5 kcal/mol)

## C=CCCC(C=C)CC(=O)O

ion formed: atom | deprotonation enthalpy (kcal/mol)
C=CCCC(C=C)CC(=O)[O-]: O | 341.0
C=CCCC(C=C)[CH-]C(=O)O: C | 364.0

## C=CCCC(C=C)CC(C)=O

C=CCCC(C=C)[CH-]C(C)=O: C | 360.5
C=CCCC(C=C)CC([CH2-])=O: C | 363.1